**Reaction enthalpies from bond strengths (computed, gas phase, 298.15 K, bond dissociation enthalpies in kJ/mol, ±2 kJ/mol)**

CC(=O)CC(=O)CC(=O)C(=O)O + chlorine, ClCl -> CC(=O)CCl + O=C(Cl)CC(=O)C(=O)O: ΔH -87.7 kJ/mol
  broken: C-C in CC(=O)CC(=O)CC(=O)C(=O)O 335.8, Cl-Cl in chlorine, ClCl 242.0
  formed: C-Cl in CC(=O)CCl 318.9, C-Cl in O=C(Cl)CC(=O)C(=O)O 346.6

CC(=O)Oc1ccc(C#N)o1 + methane, C -> CC(=O)Oc1ccc(C)o1 + hydrogen cyanide, C#N: ΔH 18.2 kJ/mol
  broken: C-C in CC(=O)Oc1ccc(C#N)o1 584.5, C-H in methane, C 438.0
  formed: C-C in CC(=O)Oc1ccc(C)o1 476.0, C-H in hydrogen cyanide, C#N 528.3

C=Cc1cnc(C(N)=O)nc1 + water, O -> NC(=O)c1ncc(O)cn1 + ethylene, C=C: ΔH 58.4 kJ/mol
  broken: C-C in C=Cc1cnc(C(N)=O)nc1 493.6, O-H in water, O 496.4
  formed: C-O in NC(=O)c1ncc(O)cn1 469.5, C-H in ethylene, C=C 462.1

CC(=N)OC[N+](=O)[O-] + hydrogen sulfide, S -> methanethiol, CS + N=COC[N+](=O)[O-]: ΔH 65.1 kJ/mol
  broken: C-C in CC(=N)OC[N+](=O)[O-] 413.6, S-H in hydrogen sulfide, S 380.5
  formed: C-S in methanethiol, CS 311.1, C-H in N=COC[N+](=O)[O-] 417.9